Acidities of CC(C)(CC=O)C(=O)O (calculated, gas phase, 298.15 K, from a machine-learned potential, ±2 kJ/mol)

ion formed: atom, deprotonation enthalpy (kJ/mol)
- CC(C)(CC=O)C(=O)[O-]: O, 1407